Conformers, computed (gas phase, atoms numbered as in the SMILES, hydrogens last, from a machine-learned potential, ±0.1 kcal/mol)

CSc1cccc(C(=O)CC(C)=O)c1:

{"conformer": "1", "shape": "C1-S2-C3-C4 -177°; C6-C7-C8-O9 11°; C7-C8-C10-C11 -83°; C8-C10-C11-C12 -74°", "energy_above_the_lowest_kcal_per_mol": 0.00}
{"conformer": "2", "shape": "C1-S2-C3-C4 179°; C6-C7-C8-O9 -169°; C7-C8-C10-C11 -85°; C8-C10-C11-C12 -75°", "energy_above_the_lowest_kcal_per_mol": 0.44}
{"conformer": "3", "shape": "C1-S2-C3-C4 -179°; C6-C7-C8-O9 -177°; C7-C8-C10-C11 177°; C8-C10-C11-C12 76°", "energy_above_the_lowest_kcal_per_mol": 1.49}

COc1ccc(CC(=O)/C=C(/O)[Si](C)(C)C)cc1:

{"conformer": "1", "shape": "C1-O2-C3-C4 180°; C5-C6-C7-C8 66°; C6-C7-C8-O9 -112°; C7-C8-C10-C11 -179°; C10-C11-O12-H27 -180°", "energy_above_the_lowest_kcal_per_mol": 0.00}
{"conformer": "2", "shape": "C1-O2-C3-C4 179°; C5-C6-C7-C8 -112°; C6-C7-C8-O9 -102°; C7-C8-C10-C11 -178°; C10-C11-O12-H27 -179°", "energy_above_the_lowest_kcal_per_mol": 0.06}
{"conformer": "3", "shape": "C1-O2-C3-C4 0°; C5-C6-C7-C8 -117°; C6-C7-C8-O9 -107°; C7-C8-C10-C11 -173°; C10-C11-O12-H27 -178°", "energy_above_the_lowest_kcal_per_mol": 0.07}
{"conformer": "4", "shape": "C1-O2-C3-C4 1°; C5-C6-C7-C8 -60°; C6-C7-C8-O9 113°; C7-C8-C10-C11 177°; C10-C11-O12-H27 179°", "energy_above_the_lowest_kcal_per_mol": 0.10}
{"conformer": "5", "shape": "C1-O2-C3-C4 179°; C5-C6-C7-C8 -98°; C6-C7-C8-O9 0°; C7-C8-C10-C11 179°; C10-C11-O12-H27 0°", "energy_above_the_lowest_kcal_per_mol": 1.91}

COc1ccc(CC(=O)/C=C(\O)[Si](C)(C)C)cc1:

{"conformer": "1", "shape": "C1-O2-C3-C4 0°; C5-C6-C7-C8 -116°; C6-C7-C8-O9 -114°; C7-C8-C10-C11 -178°; C10-C11-O12-H27 0°; hydrogen bond O12-H···O9 1.69 Å", "energy_above_the_lowest_kcal_per_mol": 0.00}
{"conformer": "2", "shape": "C1-O2-C3-C4 1°; C5-C6-C7-C8 65°; C6-C7-C8-O9 -106°; C7-C8-C10-C11 -178°; C10-C11-O12-H27 0°; hydrogen bond O12-H···O9 1.68 Å", "energy_above_the_lowest_kcal_per_mol": 0.00}
{"conformer": "3", "shape": "C1-O2-C3-C4 -1°; C5-C6-C7-C8 -71°; C6-C7-C8-O9 134°; C7-C8-C10-C11 -178°; C10-C11-O12-H27 0°; hydrogen bond O12-H···O9 1.68 Å", "energy_above_the_lowest_kcal_per_mol": 0.07}
{"conformer": "4", "shape": "C1-O2-C3-C4 1°; C5-C6-C7-C8 118°; C6-C7-C8-O9 138°; C7-C8-C10-C11 -179°; C10-C11-O12-H27 0°; hydrogen bond O12-H···O9 1.68 Å", "energy_above_the_lowest_kcal_per_mol": 0.09}
{"conformer": "5", "shape": "C1-O2-C3-C4 -180°; C5-C6-C7-C8 -100°; C6-C7-C8-O9 -152°; C7-C8-C10-C11 178°; C10-C11-O12-H27 0°; hydrogen bond O12-H···O9 1.67 Å", "energy_above_the_lowest_kcal_per_mol": 0.17}